**Calculated vibrations (isolated molecules, harmonic)**

CC(=O)Oc1cc2ccc(Br)cc2o1, C10H7BrO3:

Harmonic vibrations (cm^-1): 31, 53, 90, 105, 108, 180, 195, 258, 283, 318, 355, 371, 435, 498, 540, 588, 600, 635, 661, 685, 744, 753, 803, 831, 841, 872, 908, 940, 961, 994, 1044, 1070, 1071, 1142, 1166, 1215, 1241, 1260, 1306, 1341, 1375, 1412, 1457, 1480, 1486, 1501, 1626, 1638, 1658, 1835, 3069, 3144, 3188, 3198, 3216, 3227, 3316
Zero-point energy: 93.4 kcal/mol
Entropy at 298.15 K (vibrations below 60 cm^-1 counted as 60): 469.2 J/(mol K)
Rotational constants (GHz): 2.322, 0.179, 0.166

C1CSC[C@@H](C[C@@H]2CC[C@@H]3SCCC[C@H]23)C1, C14H24S2:

Harmonic vibrations (cm^-1): 24, 48, 59, 113, 133, 144, 151, 179, 185, 253, 284, 302, 313, 338, 354, 372, 399, 408, 442, 458, 498, 566, 583, 665, 691, 695, 764, 779, 810, 817, 828, 839, 849, 868, 879, 893, 935, 942, 952, 972, 976, 1008, 1025, 1047, 1050, 1063, 1074, 1092, 1101, 1106, 1117, 1120, 1133, 1163, 1178, 1197, 1214, 1228, 1247, 1260, 1268, 1278, 1280, 1287, 1295, 1305, 1310, 1312, 1325, 1329, 1337, 1344, 1362, 1370, 1382, 1386, 1389, 1395, 1409, 1417, 1465, 1470, 1473, 1482, 1484, 1487, 1491, 1497, 1499, 1517, 3001, 3003, 3013, 3016, 3019, 3027, 3027, 3030, 3035, 3037, 3040, 3041, 3050, 3056, 3064, 3065, 3072, 3078, 3079, 3089, 3100, 3105, 3106, 3116
Zero-point energy: 226.0 kcal/mol
Entropy at 298.15 K (vibrations below 60 cm^-1 counted as 60): 524.3 J/(mol K)
Rotational constants (GHz): 1.207, 0.168, 0.156

C1CSC[C@@H](C[C@@H]2CC[C@H]3SCCC[C@H]23)C1, C14H24S2:

Harmonic vibrations (cm^-1): 22, 40, 55, 89, 132, 154, 168, 181, 186, 285, 287, 313, 326, 330, 350, 356, 393, 416, 444, 461, 484, 534, 558, 664, 689, 692, 764, 788, 810, 819, 839, 845, 858, 878, 882, 897, 916, 948, 951, 968, 982, 992, 1029, 1049, 1060, 1067, 1088, 1091, 1104, 1107, 1124, 1129, 1141, 1156, 1178, 1205, 1214, 1222, 1228, 1255, 1265, 1275, 1288, 1294, 1300, 1305, 1315, 1320, 1327, 1338, 1340, 1346, 1361, 1375, 1381, 1382, 1389, 1393, 1406, 1407, 1465, 1470, 1470, 1481, 1484, 1486, 1494, 1496, 1499, 1509, 2995, 3000, 3003, 3009, 3018, 3021, 3028, 3029, 3030, 3034, 3034, 3042, 3045, 3047, 3057, 3064, 3066, 3078, 3080, 3098, 3103, 3105, 3106, 3112
Zero-point energy: 226.0 kcal/mol
Entropy at 298.15 K (vibrations below 60 cm^-1 counted as 60): 524.4 J/(mol K)
Rotational constants (GHz): 1.105, 0.171, 0.162

O=C(OC/C=N\[C@@H]1CCCSC1)c1cccc(CCO)n1, C15H20N2O3S:

Harmonic vibrations (cm^-1): 9, 18, 28, 34, 50, 57, 76, 94, 146, 156, 168, 190, 200, 232, 258, 296, 306, 326, 349, 353, 361, 410, 428, 445, 465, 480, 486, 526, 562, 605, 628, 635, 679, 692, 740, 767, 773, 795, 808, 831, 842, 846, 876, 884, 898, 937, 942, 966, 980, 1018, 1018, 1024, 1035, 1053, 1069, 1076, 1081, 1096, 1100, 1101, 1111, 1137, 1165, 1175, 1218, 1219, 1223, 1239, 1264, 1267, 1285, 1291, 1308, 1324, 1331, 1344, 1372, 1384, 1387, 1388, 1397, 1402, 1415, 1455, 1458, 1468, 1471, 1475, 1478, 1486, 1499, 1504, 1514, 1621, 1642, 1716, 1776, 3002, 3003, 3028, 3030, 3035, 3038, 3051, 3075, 3081, 3083, 3084, 3099, 3100, 3108, 3113, 3142, 3191, 3206, 3227, 3716
Zero-point energy: 212.9 kcal/mol
Entropy at 298.15 K (vibrations below 60 cm^-1 counted as 60): 618.5 J/(mol K)
Rotational constants (GHz): 0.705, 0.099, 0.090

Brc1ccc(-c2ccncc2)cc1, C11H8BrN:

Harmonic vibrations (cm^-1): 52, 66, 91, 167, 213, 235, 316, 386, 403, 413, 421, 505, 564, 638, 653, 677, 724, 758, 772, 821, 844, 862, 886, 969, 983, 985, 1005, 1009, 1028, 1048, 1092, 1101, 1109, 1126, 1202, 1243, 1247, 1293, 1321, 1328, 1358, 1421, 1446, 1516, 1543, 1590, 1620, 1638, 1650, 3173, 3174, 3188, 3188, 3198, 3200, 3212, 3213
Zero-point energy: 99.9 kcal/mol
Entropy at 298.15 K (vibrations below 60 cm^-1 counted as 60): 425.9 J/(mol K)
Rotational constants (GHz): 2.959, 0.206, 0.195